**Enthalpies of homolysis, calculated (isolated molecules, 298.15 K, ±0.02 eV)**

**CC(=O)OC(C)c1ccco1**

bond	radicals formed	enthalpy of homolysis (eV)
C-C	methyl radical, [CH3] + CC(O[C]=O)c1ccco1	4.060
C-O	acetyl radical, C[C]=O + CC([O])c1ccco1	4.390
C-O	CC([O])=O + C[CH]c1ccco1	3.208
C-C	CC(=O)O[CH]c1ccco1 + methyl radical, [CH3]	3.376
C-C	C[CH]OC(C)=O + [c]1ccco1	4.753
C-H	[CH2]C(=O)OC(C)c1ccco1 + hydrogen atom, [H]	4.273
C-H	C[C](OC(C)=O)c1ccco1 + hydrogen atom, [H]	3.753
C-H	[CH2]C(OC(C)=O)c1ccco1 + hydrogen atom, [H]	4.493
C-H	CC(=O)OC(C)c1[c]cco1 + hydrogen atom, [H]	5.227
C-H	CC(=O)OC(C)c1c[c]co1 + hydrogen atom, [H]	5.200
C-H	CC(=O)OC(C)c1cc[c]o1 + hydrogen atom, [H]	5.187

**CC(=O)OC(C)c1cccs1**

bond	radicals formed	enthalpy of homolysis (eV)
C-C	methyl radical, [CH3] + CC(O[C]=O)c1cccs1	4.065
C-O	acetyl radical, C[C]=O + CC([O])c1cccs1	4.402
C-O	CC([O])=O + C[CH]c1cccs1	3.233
C-C	CC(=O)O[CH]c1cccs1 + methyl radical, [CH3]	3.312
C-C	C[CH]OC(C)=O + [c]1cccs1	4.608
C-H	[CH2]C(=O)OC(C)c1cccs1 + hydrogen atom, [H]	4.275
C-H	C[C](OC(C)=O)c1cccs1 + hydrogen atom, [H]	3.741
C-H	[CH2]C(OC(C)=O)c1cccs1 + hydrogen atom, [H]	4.468
C-H	CC(=O)OC(C)c1[c]ccs1 + hydrogen atom, [H]	5.041
C-H	CC(=O)OC(C)c1c[c]cs1 + hydrogen atom, [H]	5.010
C-H	CC(=O)OC(C)c1cc[c]s1 + hydrogen atom, [H]	5.095

**CC(=O)OC(C)c1ccncc1**

bond	radicals formed	enthalpy of homolysis (eV)
C-C	methyl radical, [CH3] + CC(O[C]=O)c1ccncc1	4.094
C-O	acetyl radical, C[C]=O + CC([O])c1ccncc1	4.360
C-O	CC([O])=O + C[CH]c1ccncc1	3.372
C-C	CC(=O)O[CH]c1ccncc1 + methyl radical, [CH3]	3.384
C-C	C[CH]OC(C)=O + [c]1ccncc1	4.361
C-H	[CH2]C(=O)OC(C)c1ccncc1 + hydrogen atom, [H]	4.272
C-H	C[C](OC(C)=O)c1ccncc1 + hydrogen atom, [H]	3.833
C-H	[CH2]C(OC(C)=O)c1ccncc1 + hydrogen atom, [H]	4.486
C-H	CC(=O)OC(C)c1[c]cncc1 + hydrogen atom, [H]	4.920
C-H	CC(=O)OC(C)c1c[c]ncc1 + hydrogen atom, [H]	4.658

**CC(=O)OC(CBr)CCO**

bond	radicals formed	enthalpy of homolysis (eV)
C-C	methyl radical, [CH3] + O=[C]OC(CBr)CCO	4.159
C-O	acetyl radical, C[C]=O + [O]C(CBr)CCO	4.393
C-O	CC([O])=O + OCC[CH]CBr	3.782
C-C	CC(=O)O[CH]CCO + [CH2]Br	3.931
C-Br	[CH2]C(CCO)OC(C)=O + bromine atom, [Br]	3.069
C-C	CC(=O)O[CH]CBr + [CH2]CO	3.832
C-C	[CH2]C(CBr)OC(C)=O + [CH2]O	3.913
C-O	[CH2]CC(CBr)OC(C)=O + hydroxyl radical, [OH]	4.183
C-H	[CH2]C(=O)OC(CBr)CCO + hydrogen atom, [H]	4.275
C-H	CC(=O)O[C](CBr)CCO + hydrogen atom, [H]	4.151
C-H	CC(=O)OC([CH]Br)CCO + hydrogen atom, [H]	4.318
C-H	CC(=O)OC([CH]CO)CBr + hydrogen atom, [H]	4.326
C-H	CC(=O)OC(CBr)C[CH]O + hydrogen atom, [H]	4.163
O-H	CC(=O)OC(CBr)CC[O] + hydrogen atom, [H]	4.632

**CC(=O)OC(CC#N)C(=O)O**

bond	radicals formed	enthalpy of homolysis (eV)
C-C	methyl radical, [CH3] + N#CCC(O[C]=O)C(=O)O	4.216
C-O	acetyl radical, C[C]=O + N#CCC([O])C(=O)O	4.369
C-O	CC([O])=O + N#CC[CH]C(=O)O	3.515
C-C	CC(=O)O[CH]C(=O)O + [CH2]C#N	3.217
C-C	[CH2]C(OC(C)=O)C(=O)O + [C]#N	5.156
C-C	CC(=O)O[CH]CC#N + O=[C]O	3.841
C-O	CC(=O)OC([C]=O)CC#N + hydroxyl radical, [OH]	4.739
C-H	[CH2]C(=O)OC(CC#N)C(=O)O + hydrogen atom, [H]	4.269
C-H	CC(=O)O[C](CC#N)C(=O)O + hydrogen atom, [H]	4.069
C-H	CC(=O)OC([CH]C#N)C(=O)O + hydrogen atom, [H]	4.104
O-H	CC(=O)OC(CC#N)C([O])=O + hydrogen atom, [H]	4.832

**CC(=O)OC(CC#N)C1CC1**

bond	radicals formed	enthalpy of homolysis (eV)
C-C	methyl radical, [CH3] + N#CCC(O[C]=O)C1CC1	4.140
C-O	acetyl radical, C[C]=O + N#CCC([O])C1CC1	4.394
C-O	CC([O])=O + N#CC[CH]C1CC1	3.852
C-C	CC(=O)O[CH]C1CC1 + [CH2]C#N	3.522
C-C	[CH2]C(OC(C)=O)C1CC1 + [C]#N	5.281
C-C	CC(=O)O[CH]CC#N + [CH]1CC1	4.380
C-H	[CH2]C(=O)OC(CC#N)C1CC1 + hydrogen atom, [H]	4.275
C-H	CC(=O)O[C](CC#N)C1CC1 + hydrogen atom, [H]	4.278
C-H	CC(=O)OC([CH]C#N)C1CC1 + hydrogen atom, [H]	4.110
C-H	CC(=O)OC(CC#N)[C]1CC1 + hydrogen atom, [H]	4.688
C-H	CC(=O)OC(CC#N)C1[CH]C1 + hydrogen atom, [H]	4.753